Relaxed molecules: computed positions (bohr); atoms in no particular order

29
C12H14O3
H -9.979 0.475 -0.831
C 4.033 0.140 -1.004
H 6.443 2.706 0.848
H -2.104 0.493 -4.528
H 0.563 2.113 2.921
C 7.510 -3.878 0.753
H 5.723 -4.523 1.551
H -11.149 -1.246 1.803
H 9.055 -4.948 1.572
H -3.703 1.149 4.631
O -7.521 -0.207 2.148
H -9.098 -2.745 -0.393
C -4.833 0.073 -1.567
C -9.536 -0.973 0.568
C -0.480 1.370 -0.932
H 7.441 -4.205 -1.279
H 1.518 5.577 -1.648
C -0.950 1.547 1.666
C -5.271 0.272 1.014
H -6.309 -0.491 -2.853
C 6.060 0.758 0.368
C -2.434 0.635 -2.514
H 2.031 1.789 -4.029
H 3.655 -1.815 -1.487
C -3.314 1.014 2.631
C 2.111 1.979 -1.966
O 2.898 4.454 -1.301
C 7.911 -1.111 1.316
O 9.725 -0.403 2.537

SMILES: COc1ccc([C@@H](O)/C=C/C(C)=O)cc1

28
C10H18
C -2.005 2.525 0.603
C 3.550 -1.666 1.834
H -4.164 5.979 -0.353
H -4.912 0.272 -1.406
H -0.086 0.094 4.948
H 3.346 0.809 -5.804
H -3.059 4.230 -3.098
H 0.255 -5.499 0.779
C 0.155 0.950 -0.309
C -3.516 4.199 -1.111
H -2.183 -3.692 -0.609
H -0.226 -3.224 4.742
H 4.729 -1.893 0.171
C -4.680 1.814 -0.089
H 0.779 -3.915 -2.110
C 0.730 -1.454 1.210
H 3.586 -1.600 -3.535
H 3.868 -3.297 3.057
C 1.407 1.690 -2.387
C -0.671 -1.474 3.746
H -6.125 1.964 1.342
H 5.359 1.190 -3.202
H -1.810 3.226 2.515
C 3.532 0.434 -3.788
H 0.816 3.472 -3.204
H 4.191 0.017 2.838
C -0.151 -3.778 -0.282
H -2.710 -1.377 3.501

SMILES: C/C=C(/C1CC1)C(C)(C)C

15
C3H7N3O2
N 1.467 -0.271 1.403
H 2.395 -2.126 5.575
C 0.159 0.316 3.595
N 0.518 0.948 -0.743
O -1.312 2.079 3.705
H 0.162 -0.556 7.273
H -1.868 2.652 -4.489
O 0.697 -2.756 -2.816
C -1.260 0.744 -4.950
H -0.587 2.438 -0.293
H 0.049 0.820 -6.535
N 0.722 -1.231 5.589
C 0.020 -0.549 -2.774
H 1.715 -2.126 0.977
H -2.878 -0.385 -5.516

SMILES: CC(=O)NNC(N)=O

9
C3H2ClNO2
O 2.854 4.060 -2.870
Cl -4.937 -1.213 1.934
C -2.160 -2.514 0.542
C 1.212 1.088 -0.355
H -1.404 -3.901 1.851
C -0.312 -0.541 0.049
O 4.487 3.457 0.869
N 2.976 3.004 -0.819
H -2.715 -3.440 -1.202

SMILES: O=[N+]([O-])C#CCCl